## Calculated conformers (gas phase, atoms numbered as in the SMILES, hydrogens last, ±0.4 kJ/mol)

### C[Si](C)(C)[C@H]1C[C@H]1/C=C/c1ccccc1

conformer: shape, relative energy (kJ/mol)
1: C1-Si2-C5-C6 103°; C6-C7-C8-C9 -154°; C8-C9-C10-C11 -10°, 0.00
2: C1-Si2-C5-C6 99°; C6-C7-C8-C9 -156°; C8-C9-C10-C11 163°, 0.31
3: C1-Si2-C5-C6 -130°; C6-C7-C8-C9 -19°; C8-C9-C10-C11 169°, 1.87
4: C1-Si2-C5-C6 -7°; C6-C7-C8-C9 -18°; C8-C9-C10-C11 -175°, 2.16

### C[Si](C)(C)[C@H]1C[C@@H]1/C=C/c1ccccc1

1: C1-Si2-C5-C6 88°; C6-C7-C8-C9 149°; C8-C9-C10-C11 9°, 0.00
2: C1-Si2-C5-C6 -160°; C6-C7-C8-C9 -93°; C8-C9-C10-C11 -20°, 6.09
3: C1-Si2-C5-C6 -38°; C6-C7-C8-C9 16°; C8-C9-C10-C11 2°, 6.91

### O=C(Cc1ccncc1)Cc1ccco1

1: O1-C2-C3-C4 -90°; C2-C3-C4-C5 53°; O1-C2-C10-C11 132°; C2-C10-C11-C12 -88°, 0.00
2: O1-C2-C3-C4 -113°; C2-C3-C4-C5 -119°; O1-C2-C10-C11 -141°; C2-C10-C11-C12 -118°, 0.05
3: O1-C2-C3-C4 -106°; C2-C3-C4-C5 -108°; O1-C2-C10-C11 -121°; C2-C10-C11-C12 86°, 1.77

### C#C[C@H](O)C(=O)OCC(C)=O

1: C2-C3-O4-H14 -94°; C2-C3-C5-O6 105°; C3-C5-O7-C8 178°; C5-O7-C8-C9 -86°; O7-C8-C9-C10 7°; hydrogen bond O4-H···O6 2.15 Å, 0.00
2: C2-C3-O4-H14 -98°; C2-C3-C5-O6 107°; C3-C5-O7-C8 178°; C5-O7-C8-C9 -81°; O7-C8-C9-C10 -2°; hydrogen bond O4-H···O6 2.12 Å, 0.02
3: C2-C3-O4-H14 -104°; C2-C3-C5-O6 111°; C3-C5-O7-C8 -176°; C5-O7-C8-C9 72°; O7-C8-C9-C10 -175°; hydrogen bond O4-H···O6 2.09 Å, 0.04
4: C2-C3-O4-H14 -93°; C2-C3-C5-O6 106°; C3-C5-O7-C8 175°; C5-O7-C8-C9 -71°; O7-C8-C9-C10 174°; hydrogen bond O4-H···O6 2.16 Å, 2.18
5: C2-C3-O4-H14 -97°; C2-C3-C5-O6 109°; C3-C5-O7-C8 175°; C5-O7-C8-C9 -150°; O7-C8-C9-C10 21°; hydrogen bond O4-H···O6 2.14 Å, 3.96

### C[Si](C)(C)C[C@](O)(C#N)c1ccc(F)cc1

1: C1-Si2-C5-C6 74°; Si2-C5-C6-O7 -174°; C5-C6-O7-H28 177°; C5-C6-C10-C11 110°, 0.00
2: C1-Si2-C5-C6 -49°; Si2-C5-C6-O7 -171°; C5-C6-O7-H28 -49°; C5-C6-C10-C11 -69°, 3.71
3: C1-Si2-C5-C6 71°; Si2-C5-C6-O7 58°; C5-C6-O7-H28 174°; C5-C6-C10-C11 -76°, 5.59

### C=C[C@H](CC(C)=O)C[C@H](F)C=C

1: C1-C2-C3-C4 -118°; C2-C3-C4-C5 157°; C3-C4-C5-C6 161°; C2-C3-C8-C9 179°; C3-C8-C9-F10 -72°, 0.00
2: C1-C2-C3-C4 -116°; C2-C3-C4-C5 -61°; C3-C4-C5-C6 176°; C2-C3-C8-C9 -68°; C3-C8-C9-F10 -62°, 1.03
3: C1-C2-C3-C4 -123°; C2-C3-C4-C5 178°; C3-C4-C5-C6 -56°; C2-C3-C8-C9 -70°; C3-C8-C9-F10 -60°, 1.72
4: C1-C2-C3-C4 -113°; C2-C3-C4-C5 65°; C3-C4-C5-C6 -120°; C2-C3-C8-C9 -65°; C3-C8-C9-F10 -61°, 3.42